# Computed electron affinities of radicals (isolated molecules, 298.15 K, from a machine-learned potential, ±0.02 eV)

| radical | anion | electron affinity (eV) |
| --- | --- | --- |
| [CH2]S(=O)(=O)CNS(=O)(=O)CCN | [CH2-]S(=O)(=O)CNS(=O)(=O)CCN | 2.879 |
| CS(=O)(=O)[CH]NS(=O)(=O)CCN | CS(=O)(=O)[CH-]NS(=O)(=O)CCN | 2.614 |
| CS(=O)(=O)C[N]S(=O)(=O)CCN | CS(=O)(=O)C[N-]S(=O)(=O)CCN | 3.902 |
| CS(=O)(=O)CNS(=O)(=O)[CH]CN | CS(=O)(=O)CNS(=O)(=O)[CH-]CN | 2.696 |